Bond lengths and angles, computed (gas phase, atoms numbered as in the SMILES, hydrogens last)

CN(C)[C@@H]1CCC[C@@H]([C@@H](O)c2ccccc2S[C@H]2CCCS2)C1:

| bond | length (Å) |
| --- | --- |
| C1-N2 | 1.454 |
| N2-C3 | 1.453 |
| N2-C4 | 1.468 |
| C4-C5 | 1.530 |
| C5-C6 | 1.525 |
| C6-C7 | 1.527 |
| C7-C8 | 1.528 |
| C8-C9 | 1.531 |
| C9-O10 | 1.419 |
| C9-C11 | 1.518 |
| C11:C12 | 1.396 |
| C12:C13 | 1.389 |
| C13:C14 | 1.389 |
| C14:C15 | 1.388 |
| C15:C16 | 1.398 |
| C16-S17 | 1.779 |
| S17-C18 | 1.844 |
| C18-C19 | 1.525 |
| C19-C20 | 1.523 |
| C20-C21 | 1.525 |
| C21-S22 | 1.826 |
| C8-C23 | 1.527 |
| C23-C4 | 1.528 |
| C16:C11 | 1.406 |
| S22-C18 | 1.823 |
| C1-H24 | 1.102 |
| C1-H25 | 1.088 |
| C1-H26 | 1.087 |
| C3-H27 | 1.088 |
| C3-H28 | 1.102 |
| C3-H29 | 1.087 |
| C4-H30 | 1.106 |
| C5-H31 | 1.089 |
| C5-H32 | 1.094 |
| C6-H33 | 1.092 |
| C6-H34 | 1.091 |
| C7-H35 | 1.097 |
| C7-H36 | 1.092 |
| C8-H37 | 1.093 |
| C9-H38 | 1.094 |
| O10-H39 | 0.967 |
| C12-H40 | 1.083 |
| C13-H41 | 1.081 |
| C14-H42 | 1.081 |
| C15-H43 | 1.081 |
| C18-H44 | 1.087 |
| C19-H45 | 1.092 |
| C19-H46 | 1.088 |
| C20-H47 | 1.090 |
| C20-H48 | 1.089 |
| C21-H49 | 1.088 |
| C21-H50 | 1.087 |
| C23-H51 | 1.087 |
| C23-H52 | 1.095 |

| angle | value (degrees) |
| --- | --- |
| C1-N2-C3 | 109.1 |
| C1-N2-C4 | 111.8 |
| C3-N2-C4 | 111.2 |
| N2-C4-C5 | 111.4 |
| N2-C4-C23 | 111.5 |
| C5-C4-C23 | 107.7 |
| C4-C5-C6 | 111.2 |
| C5-C6-C7 | 111.4 |
| C6-C7-C8 | 111.6 |
| C7-C8-C9 | 111.8 |
| C7-C8-C23 | 109.7 |
| C9-C8-C23 | 109.8 |
| C8-C9-O10 | 112.5 |
| C8-C9-C11 | 113.9 |

CN(C)[C@@H]1CCC[C@@H]([C@H](O)c2ccccc2S[C@@H]2CCCS2)C1:

| bond | length (Å) |
| --- | --- |
| C1-N2 | 1.455 |
| N2-C3 | 1.453 |
| N2-C4 | 1.468 |
| C4-C5 | 1.530 |
| C5-C6 | 1.524 |
| C6-C7 | 1.527 |
| C7-C8 | 1.529 |
| C8-C9 | 1.531 |
| C9-O10 | 1.429 |
| C9-C11 | 1.508 |
| C11:C12 | 1.396 |
| C12:C13 | 1.388 |
| C13:C14 | 1.391 |
| C14:C15 | 1.388 |
| C15:C16 | 1.398 |
| C16-S17 | 1.778 |
| S17-C18 | 1.827 |
| C18-C19 | 1.525 |
| C19-C20 | 1.521 |
| C20-C21 | 1.523 |
| C21-S22 | 1.825 |
| C8-C23 | 1.529 |
| C23-C4 | 1.529 |
| C16:C11 | 1.402 |
| S22-C18 | 1.817 |
| C1-H24 | 1.102 |
| C1-H25 | 1.088 |
| C1-H26 | 1.088 |
| C3-H27 | 1.088 |
| C3-H28 | 1.102 |
| C3-H29 | 1.087 |
| C4-H30 | 1.105 |
| C5-H31 | 1.093 |
| C5-H32 | 1.089 |
| C6-H33 | 1.091 |
| C6-H34 | 1.091 |
| C7-H35 | 1.093 |
| C7-H36 | 1.097 |
| C8-H37 | 1.094 |
| C9-H38 | 1.094 |
| O10-H39 | 0.959 |
| C12-H40 | 1.081 |
| C13-H41 | 1.081 |
| C14-H42 | 1.081 |
| C15-H43 | 1.081 |
| C18-H44 | 1.089 |
| C19-H45 | 1.090 |
| C19-H46 | 1.093 |
| C20-H47 | 1.090 |
| C20-H48 | 1.090 |
| C21-H49 | 1.089 |
| C21-H50 | 1.087 |
| C23-H51 | 1.089 |
| C23-H52 | 1.094 |

| angle | value (degrees) |
| --- | --- |
| C1-N2-C3 | 109.0 |
| C1-N2-C4 | 111.6 |
| C3-N2-C4 | 111.3 |
| N2-C4-C5 | 111.5 |
| N2-C4-C23 | 111.3 |
| C5-C4-C23 | 107.6 |
| C4-C5-C6 | 111.1 |
| C5-C6-C7 | 111.2 |
| C6-C7-C8 | 111.9 |
| C7-C8-C9 | 111.5 |
| C7-C8-C23 | 109.4 |
| C9-C8-C23 | 110.4 |
| C8-C9-O10 | 112.1 |
| C8-C9-C11 | 111.3 |

CN(C)[C@@H]1CCC[C@H]([C@@H](O)c2cnnc3cncnc23)C1:

| bond | length (Å) |
| --- | --- |
| C1-N2 | 1.452 |
| N2-C3 | 1.451 |
| N2-C4 | 1.463 |
| C4-C5 | 1.523 |
| C5-C6 | 1.525 |
| C6-C7 | 1.524 |
| C7-C8 | 1.526 |
| C8-C9 | 1.536 |
| C9-O10 | 1.415 |
| C9-C11 | 1.508 |
| C11:C12 | 1.375 |
| C12:N13 | 1.361 |
| N13:N14 | 1.300 |
| N14:C15 | 1.359 |
| C15:C16 | 1.417 |
| C16:N17 | 1.309 |
| N17:C18 | 1.363 |
| C18:N19 | 1.309 |
| N19:C20 | 1.367 |
| C8-C21 | 1.529 |
| C21-C4 | 1.534 |
| C20:C11 | 1.409 |
| C20:C15 | 1.401 |
| C1-H22 | 1.100 |
| C1-H23 | 1.089 |
| C1-H24 | 1.087 |
| C3-H25 | 1.089 |
| C3-H26 | 1.089 |
| C3-H27 | 1.100 |
| C4-H28 | 1.096 |
| C5-H29 | 1.090 |
| C5-H30 | 1.093 |
| C6-H31 | 1.091 |
| C6-H32 | 1.094 |
| C7-H33 | 1.096 |
| C7-H34 | 1.089 |
| C8-H35 | 1.097 |
| C9-H36 | 1.093 |
| O10-H37 | 0.966 |
| C12-H38 | 1.082 |
| C16-H39 | 1.083 |
| C18-H40 | 1.081 |
| C21-H41 | 1.092 |
| C21-H42 | 1.096 |

| angle | value (degrees) |
| --- | --- |
| C1-N2-C3 | 109.9 |
| C1-N2-C4 | 114.6 |
| C3-N2-C4 | 112.4 |
| N2-C4-C5 | 111.6 |
| N2-C4-C21 | 115.3 |
| C5-C4-C21 | 110.2 |
| C4-C5-C6 | 110.6 |
| C5-C6-C7 | 111.3 |
| C6-C7-C8 | 111.2 |
| C7-C8-C9 | 110.3 |
| C7-C8-C21 | 110.1 |
| C9-C8-C21 | 112.1 |
| C8-C9-O10 | 112.2 |
| C8-C9-C11 | 111.6 |

CN(C)[C@@H]1CCC[C@@H](CC2CC2)N[C@H]2COCC[C@@H]21:

| bond | length (Å) |
| --- | --- |
| C1-N2 | 1.457 |
| N2-C3 | 1.453 |
| N2-C4 | 1.471 |
| C4-C5 | 1.560 |
| C5-C6 | 1.535 |
| C6-C7 | 1.524 |
| C7-C8 | 1.525 |
| C8-C9 | 1.528 |
| C9-C10 | 1.506 |
| C10-C11 | 1.502 |
| C11-C12 | 1.506 |
| C8-N13 | 1.470 |
| N13-C14 | 1.454 |
| C14-C15 | 1.528 |
| C15-O16 | 1.408 |
| O16-C17 | 1.417 |
| C17-C18 | 1.516 |
| C18-C19 | 1.536 |
| C19-C4 | 1.548 |
| C12-C10 | 1.502 |
| C19-C14 | 1.533 |
| C1-H20 | 1.086 |
| C1-H21 | 1.102 |
| C1-H22 | 1.089 |
| C3-H23 | 1.090 |
| C3-H24 | 1.085 |
| C3-H25 | 1.101 |
| C4-H26 | 1.107 |
| C5-H27 | 1.091 |
| C5-H28 | 1.092 |
| C6-H29 | 1.090 |
| C6-H30 | 1.093 |
| C7-H31 | 1.093 |
| C7-H32 | 1.093 |
| C8-H33 | 1.094 |
| C9-H34 | 1.096 |
| C9-H35 | 1.096 |
| C10-H36 | 1.081 |
| C11-H37 | 1.079 |
| C11-H38 | 1.080 |
| C12-H39 | 1.081 |
| C12-H40 | 1.079 |
| N13-H41 | 1.013 |
| C14-H42 | 1.098 |
| C15-H43 | 1.090 |
| C15-H44 | 1.100 |
| C17-H45 | 1.098 |
| C17-H46 | 1.088 |
| C18-H47 | 1.087 |
| C18-H48 | 1.093 |
| C19-H49 | 1.097 |

| angle | value (degrees) |
| --- | --- |
| C1-N2-C3 | 107.2 |
| C1-N2-C4 | 109.1 |
| C3-N2-C4 | 115.7 |
| N2-C4-C5 | 110.0 |
| N2-C4-C19 | 117.6 |
| C5-C4-C19 | 112.8 |
| C4-C5-C6 | 119.6 |
| C5-C6-C7 | 118.3 |
| C6-C7-C8 | 113.6 |
| C7-C8-C9 | 112.8 |
| C7-C8-N13 | 109.2 |
| C9-C8-N13 | 110.3 |
| C8-C9-C10 | 114.2 |
| C9-C10-C11 | 119.4 |